## Computed proton affinities (isolated molecules, 298.15 K, ±0.5 kcal/mol)

### CCc1ncno1

ion formed,atom,proton affinity (kcal/mol)
CCc1[nH+]cno1,N,204.3
CCc1nc[nH+]o1,N,197.3

### COc1ccc(S)nc1

ion formed,atom,proton affinity (kcal/mol)
COc1ccc(S)[nH+]c1,N,222.7
COc1ccc([SH2+])nc1,S,192.4
C[OH+]c1ccc(S)nc1,O,181.8

### Cc1nccc(N)n1

ion formed,atom,proton affinity (kcal/mol)
Cc1nc(N)cc[nH+]1,N,231.5
Cc1nccc(N)[nH+]1,N,222.2
Cc1nccc([NH3+])n1,N,200.4

### CCCC=CCC(N)=O

ion formed,atom,proton affinity (kcal/mol)
CCCC=CCC(N)=[OH+],O,214.7

### [C-]#[N+]Cc1ccncc1

ion formed,atom,proton affinity (kcal/mol)
[C-]#[N+]Cc1cc[nH+]cc1,N,217.3

### CC(O)C(C)(C)C

ion formed,atom,proton affinity (kcal/mol)
CC([OH2+])C(C)(C)C,O,194.4

### CSCC(C)CN

ion formed,atom,proton affinity (kcal/mol)
CSCC(C)C[NH3+],N,228.3
C[SH+]CC(C)CN,S,207.3